**Proton affinities (calculated, isolated molecules, 298.15 K, from a machine-learned potential, ±0.5 kcal/mol)**

CN(C)C1CCCC(C(F)(F)F)C1

ion formed: atom, proton affinity (kcal/mol)
C[NH+](C)C1CCCC(C(F)(F)F)C1: N, 228.6

CN(C)C1CCCC(C(N)=O)C1

C[NH+](C)C1CCCC(C(N)=O)C1: N, 237.2
CN(C)C1CCCC(C(N)=[OH+])C1: O, 216.8

CN(C)C1CCCC(CN)C1

C[NH+](C)C1CCCC(CN)C1: N, 237.2

CN(C)C1CCCC(N(C)C)C1

CN(C)C1CCCC([NH+](C)C)C1: N, 236.3

CN(C)C1CCCC(N)C1

C[NH+](C)C1CCCC(N)C1: N, 235.8
CN(C)C1CCCC([NH3+])C1: N, 225.6

CN(C)C1CCCC(O)C1

C[NH+](C)C1CCCC(O)C1: N, 241.6

CN(C)C1CCCC(S)C1

C[NH+](C)C1CCCC(S)C1: N, 236.0
CN(C)C1CCCC([SH2+])C1: S, 198.0